Bond dissociation enthalpies (computed, isolated molecules, 298.15 K, machine-learned potential, ±1.7 kJ/mol):

C=CC(O)CF

bond  radicals formed                     bond dissociation enthalpy (kJ/mol)
C-C   vinyl radical, [CH]=C + O[CH]CF     405.7
C-O   C=C[CH]CF + hydroxyl radical, [OH]  343.7
C-C   C=C[CH]O + [CH2]F                   308.2
C-F   [CH2]C(O)C=C + fluorine atom, [F]   477.0
C-H   [CH]=CC(O)CF + hydrogen atom, [H]   467.3
C-H   C=[C]C(O)CF + hydrogen atom, [H]    460.3
C-H   C=C[C](O)CF + hydrogen atom, [H]    337.3
O-H   C=CC([O])CF + hydrogen atom, [H]    455.1
C-H   C=CC(O)[CH]F + hydrogen atom, [H]   427.0

C=CC(O)Cl

bond  radicals formed                     bond dissociation enthalpy (kJ/mol)
C-C   vinyl radical, [CH]=C + O[CH]Cl     407.4
C-O   C=C[CH]Cl + hydroxyl radical, [OH]  341.7
C-Cl  C=C[CH]O + chlorine atom, [Cl]      282.8
C-H   [CH]=CC(O)Cl + hydrogen atom, [H]   467.2
C-H   C=[C]C(O)Cl + hydrogen atom, [H]    457.5
C-H   C=C[C](O)Cl + hydrogen atom, [H]    347.1
O-H   C=CC([O])Cl + hydrogen atom, [H]    448.7

C=CC(O)F

bond  radicals formed                    bond dissociation enthalpy (kJ/mol)
C-C   vinyl radical, [CH]=C + O[CH]F     422.5
C-O   C=C[CH]F + hydroxyl radical, [OH]  368.9
C-F   C=C[CH]O + fluorine atom, [F]      424.9
C-H   [CH]=CC(O)F + hydrogen atom, [H]   467.0
C-H   C=[C]C(O)F + hydrogen atom, [H]    464.0
C-H   C=C[C](O)F + hydrogen atom, [H]    361.5
O-H   C=CC([O])F + hydrogen atom, [H]    443.0

C=CC(O)N(C)C

bond  radicals formed                        bond dissociation enthalpy (kJ/mol)
C-C   vinyl radical, [CH]=C + CN(C)[CH]O     399.0
C-O   C=C[CH]N(C)C + hydroxyl radical, [OH]  329.2
C-N   C=C[CH]O + C[N]C                       271.6
C-N   C=CC(O)[N]C + methyl radical, [CH3]    332.9
C-H   [CH]=CC(O)N(C)C + hydrogen atom, [H]   466.5
C-H   C=[C]C(O)N(C)C + hydrogen atom, [H]    458.7
C-H   C=C[C](O)N(C)C + hydrogen atom, [H]    327.1
O-H   C=CC([O])N(C)C + hydrogen atom, [H]    443.3
C-H   [CH2]N(C)C(O)C=C + hydrogen atom, [H]  385.4

C=CC(O)O

bond  radicals formed                    bond dissociation enthalpy (kJ/mol)
C-C   vinyl radical, [CH]=C + O[CH]O     420.5
C-O   C=C[CH]O + hydroxyl radical, [OH]  348.8
C-H   [CH]=CC(O)O + hydrogen atom, [H]   467.0
C-H   C=[C]C(O)O + hydrogen atom, [H]    463.5
C-H   C=C[C](O)O + hydrogen atom, [H]    339.5
O-H   C=CC([O])O + hydrogen atom, [H]    445.3

C=CC(O)OC(C)=O

bond  radicals formed                          bond dissociation enthalpy (kJ/mol)
C-C   vinyl radical, [CH]=C + CC(=O)O[CH]O     418.5
C-O   C=C[CH]OC(C)=O + hydroxyl radical, [OH]  361.8
C-O   C=C[CH]O + CC([O])=O                     322.6
C-O   C=CC([O])O + acetyl radical, C[C]=O      419.3
C-C   C=CC(O)O[C]=O + methyl radical, [CH3]    397.4
C-H   [CH]=CC(O)OC(C)=O + hydrogen atom, [H]   468.0
C-H   C=[C]C(O)OC(C)=O + hydrogen atom, [H]    466.7
C-H   C=C[C](O)OC(C)=O + hydrogen atom, [H]    356.8
O-H   C=CC([O])OC(C)=O + hydrogen atom, [H]    456.1
C-H   [CH2]C(=O)OC(O)C=C + hydrogen atom, [H]  412.2